Conformers (computed, isolated molecules, atoms numbered as in the SMILES, hydrogens last, ±0.4 kJ/mol)

CC(=O)/C=C/[C@@H]1C[C@@H]1O

| conformer | shape | energy above the lowest (kJ/mol) |
| --- | --- | --- |
| 1 | C1-C2-C4-C5 -1°; C4-C5-C6-C7 -146°; C7-C8-O9-H19 -151° | 0.00 |
| 2 | C1-C2-C4-C5 0°; C4-C5-C6-C7 -140°; C7-C8-O9-H19 75° | 1.77 |
| 3 | C1-C2-C4-C5 180°; C4-C5-C6-C7 -146°; C7-C8-O9-H19 -145° | 2.67 |
| 4 | C1-C2-C4-C5 178°; C4-C5-C6-C7 24°; C7-C8-O9-H19 -137° | 7.07 |

CC(=O)/C=C/[C@@H]1C[C@H]1O

| conformer | shape | energy above the lowest (kJ/mol) |
| --- | --- | --- |
| 1 | C1-C2-C4-C5 1°; C4-C5-C6-C7 20°; C7-C8-O9-H19 152° | 0.00 |
| 2 | C1-C2-C4-C5 178°; C4-C5-C6-C7 14°; C7-C8-O9-H19 151° | 1.24 |
| 3 | C1-C2-C4-C5 1°; C4-C5-C6-C7 -3°; C7-C8-O9-H19 -75° | 1.49 |
| 4 | C1-C2-C4-C5 -176°; C4-C5-C6-C7 77°; C7-C8-O9-H19 -75° | 6.59 |

CC(=O)/C=C\[C@@H]1C[C@@H]1O

| conformer | shape | energy above the lowest (kJ/mol) |
| --- | --- | --- |
| 1 | C1-C2-C4-C5 -176°; C4-C5-C6-C7 -138°; C7-C8-O9-H19 74° | 0.00 |
| 2 | C1-C2-C4-C5 146°; C4-C5-C6-C7 139°; C7-C8-O9-H19 -139°; hydrogen bond O9-H···O3 1.95 Å | 2.70 |
| 3 | C1-C2-C4-C5 -156°; C4-C5-C6-C7 17°; C7-C8-O9-H19 -15°; hydrogen bond O9-H···O3 1.80 Å | 4.80 |
| 4 | C1-C2-C4-C5 2°; C4-C5-C6-C7 -142°; C7-C8-O9-H19 -150° | 7.65 |

CC(=O)/C=C\[C@@H]1C[C@H]1O

| conformer | shape | energy above the lowest (kJ/mol) |
| --- | --- | --- |
| 1 | C1-C2-C4-C5 178°; C4-C5-C6-C7 -152°; C7-C8-O9-H19 142° | 0.00 |
| 2 | C1-C2-C4-C5 173°; C4-C5-C6-C7 156°; C7-C8-O9-H19 132° | 1.22 |
| 3 | C1-C2-C4-C5 -177°; C4-C5-C6-C7 -144°; C7-C8-O9-H19 -72° | 3.90 |
| 4 | C1-C2-C4-C5 -6°; C4-C5-C6-C7 -146°; C7-C8-O9-H19 -74° | 9.80 |

COC(C[C@@H]1CO1)(OC)c1ccc(C#N)cc1

| conformer | shape | energy above the lowest (kJ/mol) |
| --- | --- | --- |
| 1 | C1-O2-C3-C4 178°; O2-C3-C4-C5 -177°; C3-C4-C5-C6 156°; O2-C3-O8-C9 60°; O2-C3-C10-C11 139° | 0.00 |
| 2 | C1-O2-C3-C4 178°; O2-C3-C4-C5 -177°; C3-C4-C5-C6 -95°; O2-C3-O8-C9 60°; O2-C3-C10-C11 -44° | 1.03 |
| 3 | C1-O2-C3-C4 58°; O2-C3-C4-C5 56°; C3-C4-C5-C6 153°; O2-C3-O8-C9 -58°; O2-C3-C10-C11 -15° | 3.64 |
| 4 | C1-O2-C3-C4 56°; O2-C3-C4-C5 177°; C3-C4-C5-C6 -96°; O2-C3-O8-C9 -52°; O2-C3-C10-C11 -30° | 4.56 |
| 5 | C1-O2-C3-C4 174°; O2-C3-C4-C5 63°; C3-C4-C5-C6 154°; O2-C3-O8-C9 61°; O2-C3-C10-C11 -32° | 6.45 |

CC(=O)/C=C/C(=O)CC(=O)O

| conformer | shape | energy above the lowest (kJ/mol) |
| --- | --- | --- |
| 1 | C1-C2-C4-C5 2°; C4-C5-C6-O7 -175°; C5-C6-C8-C9 73°; C6-C8-C9-O10 5°; C8-C9-O11-H19 -178° | 0.00 |
| 2 | C1-C2-C4-C5 -1°; C4-C5-C6-O7 174°; C5-C6-C8-C9 -64°; C6-C8-C9-O10 128°; C8-C9-O11-H19 -180° | 1.03 |
| 3 | C1-C2-C4-C5 1°; C4-C5-C6-O7 -178°; C5-C6-C8-C9 178°; C6-C8-C9-O10 -178°; C8-C9-O11-H19 -1°; hydrogen bond O11-H···O7 1.73 Å | 1.18 |
| 4 | C1-C2-C4-C5 -178°; C4-C5-C6-O7 2°; C5-C6-C8-C9 -172°; C6-C8-C9-O10 171°; C8-C9-O11-H19 4°; hydrogen bond O11-H···O7 1.74 Å | 1.60 |
| 5 | C1-C2-C4-C5 -2°; C4-C5-C6-O7 -6°; C5-C6-C8-C9 62°; C6-C8-C9-O10 -14°; C8-C9-O11-H19 180° | 1.77 |